**Enthalpies of isomers, computed (isolated molecules, 298.15 K)**

C11H14N2O (±0.03 eV)

| isomer | enthalpy above the lowest of these (eV) |
| --- | --- |
| C=CCNC(=O)Nc1ccc(C)cc1 | 0.000 |
| C=CCNC(=O)NCc1ccccc1 | 0.127 |
| O=C(Nc1ccccc1)NC1CCC1 | 0.183 |
| C=C[C@@H](N)C(=O)NCc1ccccc1 | 0.301 |

C7H13ClS2 (±0.009 eV)

| isomer | enthalpy above the lowest of these (eV) |
| --- | --- |
| CS[C@@H]1C[C@@H](S)CC[C@H]1Cl | 0.000 |
| CS[C@@H]1C[C@H](S)CC[C@H]1Cl | 0.049 |
| CS[C@@H]1C[C@H](S)CC[C@@H]1Cl | 0.052 |
| CS[C@@H]1C[C@@H](S)CC[C@@H]1Cl | 0.061 |

C6H11NOS (±0.008 eV)

| isomer | enthalpy above the lowest of these (eV) |
| --- | --- |
| C=C[C@@H]1CCN[C@H](O)S1 | 0.000 |
| C=C[C@@H]1CCN[C@@H](O)S1 | 0.005 |

C11H23N3O (±0.03 eV)

| isomer | enthalpy above the lowest of these (eV) |
| --- | --- |
| CC(=O)N[C@@H]1CC[C@@H](CN)C[C@H]1N(C)C | 0.000 |
| CCO[C@@]12C[C@H](CN)CN[C@H]1CCCN2 | 0.577 |
| CC(C)(C)[C@@]12CCO[C@@H]1NCN[C@H]2CN | 0.982 |
| CO[C@@H]1CCC[C@]2(N(C)C)NCC[C@]12N | 1.392 |
| CN([C@@H]1CCCC[C@H]1NO)[C@H]1CCCN1 | 2.207 |

C11H9F3N4O (±0.04 eV)

| isomer | enthalpy above the lowest of these (eV) |
| --- | --- |
| NC(=O)NNc1c(C(F)(F)F)cnc2ccccc12 | 0.000 |
| CNc1cncc(Oc2nccc(C(F)(F)F)n2)c1 | 0.811 |
| Cn1cnc(/N=C/c2ccccc2OC(F)(F)F)n1 | 0.821 |
| C[C@@H](c1cccnc1)c1nncnc1OC(F)(F)F | 1.328 |

C9H15BrFNOS (±0.01 eV)

| isomer | enthalpy above the lowest of these (eV) |
| --- | --- |
| N[C@@H]1CC[C@@H](CO)[C@]2(F)SCC[C@@]12Br | 0.000 |
| N[C@@H]1CC[C@H](CO)[C@@]2(F)SCC[C@@]12Br | 0.081 |
| N[C@@H]1CC[C@@H](CO)[C@]2(F)SCC[C@]12Br | 0.138 |
| N[C@@H]1CC[C@@H](CO)[C@@]2(F)SCC[C@]12Br | 0.270 |